**Bond dissociation enthalpy by substituent (calculated, isolated molecules, 298.15 K, from a machine-learned potential, ±2 kJ/mol)**

{"substituent": "methyl", "molecule": "CC(=O)OCC(C)N", "product": "CC(=O)O[CH]C(C)N + [H]", "bond_dissociation_enthalpy_kj_per_mol": 413.4}
{"substituent": "hydroxymethyl", "molecule": "CC(=O)OCC(N)CO", "product": "CC(=O)O[CH]C(N)CO + [H]", "bond_dissociation_enthalpy_kj_per_mol": 413.7}
{"substituent": "isopropenyl", "molecule": "C=C(C)C(N)COC(C)=O", "product": "C=C(C)C(N)[CH]OC(C)=O + [H]", "bond_dissociation_enthalpy_kj_per_mol": 414.5}
{"substituent": "methoxymethyl", "molecule": "COCC(N)COC(C)=O", "product": "COCC(N)[CH]OC(C)=O + [H]", "bond_dissociation_enthalpy_kj_per_mol": 415.9}
{"substituent": "allyl", "molecule": "C=CCC(N)COC(C)=O", "product": "C=CCC(N)[CH]OC(C)=O + [H]", "bond_dissociation_enthalpy_kj_per_mol": 416.6}
{"substituent": "H", "molecule": "CC(=O)OCCN", "product": "CC(=O)O[CH]CN + [H]", "bond_dissociation_enthalpy_kj_per_mol": 416.7}
{"substituent": "fluoromethyl", "molecule": "CC(=O)OCC(N)CF", "product": "CC(=O)O[CH]C(N)CF + [H]", "bond_dissociation_enthalpy_kj_per_mol": 417.3}
{"substituent": "4-methoxyphenyl", "molecule": "COc1ccc(C(N)COC(C)=O)cc1", "product": "COc1ccc(C(N)[CH]OC(C)=O)cc1 + [H]", "bond_dissociation_enthalpy_kj_per_mol": 419.2}
{"substituent": "4-methylphenyl", "molecule": "CC(=O)OCC(N)c1ccc(C)cc1", "product": "CC(=O)O[CH]C(N)c1ccc(C)cc1 + [H]", "bond_dissociation_enthalpy_kj_per_mol": 419.6}
{"substituent": "hydroxy", "molecule": "CC(=O)OCC(N)O", "product": "CC(=O)O[CH]C(N)O + [H]", "bond_dissociation_enthalpy_kj_per_mol": 423.2}

{"substituent": "vinyl", "molecule": "C=CCCCC[N+](=O)[O-]", "product": "[CH2]C=C + [CH2]CC[N+](=O)[O-]", "bond_dissociation_enthalpy_kj_per_mol": 316.0}
{"substituent": "ethynyl", "molecule": "C#CCCCC[N+](=O)[O-]", "product": "C#C[CH2] + [CH2]CC[N+](=O)[O-]", "bond_dissociation_enthalpy_kj_per_mol": 332.9}
{"substituent": "dimethylamino", "molecule": "CN(C)CCCC[N+](=O)[O-]", "product": "[CH2]N(C)C + [CH2]CC[N+](=O)[O-]", "bond_dissociation_enthalpy_kj_per_mol": 345.7}
{"substituent": "formyl", "molecule": "O=CCCCC[N+](=O)[O-]", "product": "[CH2]C=O + [CH2]CC[N+](=O)[O-]", "bond_dissociation_enthalpy_kj_per_mol": 349.7}
{"substituent": "cyano", "molecule": "N#CCCCC[N+](=O)[O-]", "product": "[CH2]C#N + [CH2]CC[N+](=O)[O-]", "bond_dissociation_enthalpy_kj_per_mol": 350.9}
{"substituent": "acetamido", "molecule": "CC(=O)NCCCC[N+](=O)[O-]", "product": "[CH2]NC(C)=O + [CH2]CC[N+](=O)[O-]", "bond_dissociation_enthalpy_kj_per_mol": 355.2}
{"substituent": "carboxy", "molecule": "O=C(O)CCCC[N+](=O)[O-]", "product": "[CH2]C(=O)O + [CH2]CC[N+](=O)[O-]", "bond_dissociation_enthalpy_kj_per_mol": 363.9}
{"substituent": "cyclopropyl", "molecule": "O=[N+]([O-])CCCCC1CC1", "product": "[CH2]CC[N+](=O)[O-] + [CH2]C1CC1", "bond_dissociation_enthalpy_kj_per_mol": 364.1}
{"substituent": "methoxycarbonyl", "molecule": "COC(=O)CCCC[N+](=O)[O-]", "product": "[CH2]C(=O)OC + [CH2]CC[N+](=O)[O-]", "bond_dissociation_enthalpy_kj_per_mol": 364.3}
{"substituent": "hydroxy", "molecule": "O=[N+]([O-])CCCCO", "product": "[CH2]CC[N+](=O)[O-] + [CH2]O", "bond_dissociation_enthalpy_kj_per_mol": 367.4}
{"substituent": "chloro", "molecule": "O=[N+]([O-])CCCCCl", "product": "[CH2]CC[N+](=O)[O-] + [CH2]Cl", "bond_dissociation_enthalpy_kj_per_mol": 374.2}
{"substituent": "ethyl", "molecule": "CCCCCC[N+](=O)[O-]", "product": "[CH2]CC + [CH2]CC[N+](=O)[O-]", "bond_dissociation_enthalpy_kj_per_mol": 375.0}
{"substituent": "aminomethyl", "molecule": "NCCCCC[N+](=O)[O-]", "product": "[CH2]CN + [CH2]CC[N+](=O)[O-]", "bond_dissociation_enthalpy_kj_per_mol": 375.6}
{"substituent": "benzyl", "molecule": "O=[N+]([O-])CCCCCc1ccccc1", "product": "[CH2]CC[N+](=O)[O-] + [CH2]Cc1ccccc1", "bond_dissociation_enthalpy_kj_per_mol": 378.9}
{"substituent": "bromo", "molecule": "O=[N+]([O-])CCCCBr", "product": "[CH2]CC[N+](=O)[O-] + [CH2]Br", "bond_dissociation_enthalpy_kj_per_mol": 379.3}
{"substituent": "acetoxy", "molecule": "CC(=O)OCCCC[N+](=O)[O-]", "product": "[CH2]OC(C)=O + [CH2]CC[N+](=O)[O-]", "bond_dissociation_enthalpy_kj_per_mol": 379.9}
{"substituent": "nitro", "molecule": "O=[N+]([O-])CCCC[N+](=O)[O-]", "product": "[CH2][N+](=O)[O-] + [CH2]CC[N+](=O)[O-]", "bond_dissociation_enthalpy_kj_per_mol": 382.4}
{"substituent": "dimethoxyphosphoryl", "molecule": "COP(=O)(CCCC[N+](=O)[O-])OC", "product": "[CH2]P(=O)(OC)OC + [CH2]CC[N+](=O)[O-]", "bond_dissociation_enthalpy_kj_per_mol": 385.3}
{"substituent": "fluoro", "molecule": "O=[N+]([O-])CCCCF", "product": "[CH2]CC[N+](=O)[O-] + [CH2]F", "bond_dissociation_enthalpy_kj_per_mol": 386.8}
{"substituent": "trifluoromethyl", "molecule": "O=[N+]([O-])CCCCC(F)(F)F", "product": "[CH2]CC[N+](=O)[O-] + [CH2]C(F)(F)F", "bond_dissociation_enthalpy_kj_per_mol": 388.0}

{"substituent": "H", "molecule": "CC(C)OC(=O)CCCO", "product": "[CH3] + C[CH]OC(=O)CCCO", "bond_dissociation_enthalpy_kj_per_mol": 377.0}
{"substituent": "mercapto", "molecule": "CC(CS)OC(=O)CCCO", "product": "[CH3] + O=C(CCCO)O[CH]CS", "bond_dissociation_enthalpy_kj_per_mol": 378.1}
{"substituent": "difluoromethyl", "molecule": "CC(CC(F)F)OC(=O)CCCO", "product": "[CH3] + O=C(CCCO)O[CH]CC(F)F", "bond_dissociation_enthalpy_kj_per_mol": 378.3}
{"substituent": "methylthio", "molecule": "CSCC(C)OC(=O)CCCO", "product": "CSC[CH]OC(=O)CCCO + [CH3]", "bond_dissociation_enthalpy_kj_per_mol": 378.3}
{"substituent": "4-cyanophenyl", "molecule": "CC(Cc1ccc(C#N)cc1)OC(=O)CCCO", "product": "[CH3] + N#Cc1ccc(C[CH]OC(=O)CCCO)cc1", "bond_dissociation_enthalpy_kj_per_mol": 379.4}
{"substituent": "benzyl", "molecule": "CC(CCc1ccccc1)OC(=O)CCCO", "product": "[CH3] + O=C(CCCO)O[CH]CCc1ccccc1", "bond_dissociation_enthalpy_kj_per_mol": 380.0}
{"substituent": "phenoxy", "molecule": "CC(COc1ccccc1)OC(=O)CCCO", "product": "[CH3] + O=C(CCCO)O[CH]COc1ccccc1", "bond_dissociation_enthalpy_kj_per_mol": 384.0}